Proton affinities, calculated (gas phase, 298.15 K, ±0.5 kcal/mol)

**Nc1cccc(C=CC(F)(F)F)c1**

ion formed: atom; proton affinity (kcal/mol)
- [NH3+]c1cccc(C=CC(F)(F)F)c1: N; 205.6

**C=C(C)CC(F)CCO**

- C=C(C)CC(F)CC[OH2+]: O; 196.7

**COCCC(=N)OC**

- COCCC(=[NH2+])OC: N; 231.7